Conformers (calculated, gas phase, atoms numbered as in the SMILES, hydrogens last, machine-learned potential, ±0.4 kJ/mol)

C[SiH2]CC(C)=O:

| conformer | shape | ΔE (kJ/mol) |
| --- | --- | --- |
| 1 | C1-Si2-C3-C4 62°; Si2-C3-C4-C5 93° | 0.0 |
| 2 | C1-Si2-C3-C4 179°; Si2-C3-C4-C5 88° | 3.5 |
| 3 | C1-Si2-C3-C4 -52°; Si2-C3-C4-C5 100° | 3.6 |
| 4 | C1-Si2-C3-C4 67°; Si2-C3-C4-C5 169° | 6.7 |
| 5 | C1-Si2-C3-C4 180°; Si2-C3-C4-C5 -180° | 10.2 |

C[SiH2]CC=O:

| conformer | shape | ΔE (kJ/mol) |
| --- | --- | --- |
| 1 | C1-Si2-C3-C4 -62°; Si2-C3-C4-O5 91° | 0.0 |
| 2 | C1-Si2-C3-C4 177°; Si2-C3-C4-O5 98° | 2.8 |
| 3 | C1-Si2-C3-C4 58°; Si2-C3-C4-O5 94° | 3.3 |
| 4 | C1-Si2-C3-C4 180°; Si2-C3-C4-O5 0° | 9.7 |

C[SiH2]CCC(C)=O:

| conformer | shape | ΔE (kJ/mol) |
| --- | --- | --- |
| 1 | C1-Si2-C3-C4 -180°; Si2-C3-C4-C5 180°; C3-C4-C5-C6 -180° | 0.0 |
| 2 | C1-Si2-C3-C4 -63°; Si2-C3-C4-C5 -179°; C3-C4-C5-C6 178° | 0.9 |
| 3 | C1-Si2-C3-C4 67°; Si2-C3-C4-C5 -77°; C3-C4-C5-C6 173° | 1.1 |
| 4 | C1-Si2-C3-C4 171°; Si2-C3-C4-C5 -76°; C3-C4-C5-C6 167° | 1.7 |
| 5 | C1-Si2-C3-C4 -69°; Si2-C3-C4-C5 -76°; C3-C4-C5-C6 168° | 3.5 |

C[SiH2]CCO:

| conformer | shape | ΔE (kJ/mol) |
| --- | --- | --- |
| 1 | C1-Si2-C3-C4 -81°; Si2-C3-C4-O5 54°; C3-C4-O5-H15 -178° | 0.0 |
| 2 | C1-Si2-C3-C4 -180°; Si2-C3-C4-O5 -179°; C3-C4-O5-H15 -179° | 1.3 |
| 3 | C1-Si2-C3-C4 63°; Si2-C3-C4-O5 -177°; C3-C4-O5-H15 -57° | 1.4 |
| 4 | C1-Si2-C3-C4 178°; Si2-C3-C4-O5 -177°; C3-C4-O5-H15 -59° | 1.5 |
| 5 | C1-Si2-C3-C4 75°; Si2-C3-C4-O5 -55°; C3-C4-O5-H15 -65° | 2.1 |

C[SiH2]CCl:

| conformer | shape | ΔE (kJ/mol) |
| --- | --- | --- |
| 1 | C1-Si2-C3-Cl4 -59° | 0.0 |
| 2 | C1-Si2-C3-Cl4 -180° | 2.6 |

C[SiH2]COC(F)(F)F:

| conformer | shape | ΔE (kJ/mol) |
| --- | --- | --- |
| 1 | C1-Si2-C3-O4 -58°; Si2-C3-O4-C5 179°; C3-O4-C5-F6 60° | 0.0 |
| 2 | C1-Si2-C3-O4 180°; Si2-C3-O4-C5 -180°; C3-O4-C5-F6 180° | 2.4 |
| 3 | C1-Si2-C3-O4 -48°; Si2-C3-O4-C5 -99°; C3-O4-C5-F6 -62° | 7.0 |